# Tautomers (calculated, isolated molecules, 298.15 K, machine-learned potential, ±1.9 kJ/mol)

tautomer A         tautomer B         ΔH (A to B) (kJ/mol)  ΔG (A to B) (kJ/mol)  B at equilibrium (%)
CN(C)C(O)C(=O)OCN  CN(C)C(O)=C(O)OCN  108                   110                   <1
CN(C)C(O)C(=O)OCN  CN(C)C(=O)C(O)OCN  -10                   -11                   99